## Vibrations, calculated (isolated molecules, harmonic)

### N#CCC(=O)/C=C\CC(N)=O, C7H8N2O2

Vibrational wavenumbers, cm⁻¹: 27, 43, 62, 102, 125, 183, 201, 314, 342, 353, 396, 437, 443, 494, 547, 610, 642, 691, 745, 777, 848, 901, 938, 964, 975, 1019, 1044, 1133, 1161, 1208, 1238, 1274, 1302, 1305, 1380, 1449, 1456, 1487, 1631, 1661, 1738, 1773, 2301, 3057, 3089, 3137, 3150, 3169, 3186, 3567, 3717
Zero-point energy: 381.6 kJ/mol
Entropy at 298.15 K (vibrations below 60 cm^-1 counted as 60): 443.5 J/(mol K)
Rotational constants (GHz): 2.880, 0.522, 0.464

### N#CC/C=C\C(=O)CBr, C6H6BrNO

Vibrational wavenumbers, cm⁻¹: 13, 58, 76, 119, 142, 205, 315, 343, 355, 434, 522, 575, 662, 710, 787, 838, 915, 928, 979, 1011, 1046, 1096, 1224, 1232, 1240, 1259, 1317, 1434, 1451, 1467, 1669, 1742, 2303, 3071, 3102, 3106, 3177, 3193, 3196
Zero-point energy: 283.0 kJ/mol
Entropy at 298.15 K (vibrations below 60 cm^-1 counted as 60): 422.0 J/(mol K)
Rotational constants (GHz): 3.449, 0.380, 0.359